# Reaction energies, computed (isolated molecules, 298.15 K, machine-learned potential, ±0.03 eV)

reaction                                                               type                                                heat of reaction (eV)
C=CC(CC(=O)O)OC(=O)COC(C)=O + BrBr → CC(=O)OCC(=O)OC(CC(=O)O)C(Br)CBr  addition of bromine to the C=C bond                 -1.299
C=CC(CC(=O)O)OC(=O)COC(C)=O + O → C=CC(O)CC(=O)O + CC(=O)OCC(=O)O      hydrolysis of the C(=O)-O bond                      0.082
CCCNC(=O)NCOC + O → CCCN + COCNC(=O)O                                  hydrolysis of the C(=O)-N bond                      0.213
CCCNC(=O)NCOC + C → CC + CCNC(=O)NCOC                                  exchange of groups with methane                     0.124
COC(CCN)(OC)C1CO1 + C → CCC(OC)(OC)C1CO1 + CN                          exchange of groups with methane                     0.192
COC(CCN)(OC)C1CO1 + ClCl → COC(CCN)(OC)C1(Cl)CO1 + Cl                  chlorination of a saturated carbon                  -1.246
O=C(O)CC(=O)C(O)C(F)F + CO → COC(O)(CC(=O)O)C(O)C(F)F                  addition of methanol to the carbonyl group          -0.472
O=C(O)CC(=O)C(O)C(F)F + C#N → N#CC(O)(CC(=O)O)C(O)C(F)F                addition of hydrogen cyanide to the carbonyl group  -0.448